Computed proton affinities of COn1ccc(=O)cc1 (gas phase, 298.15 K, machine-learned potential, ±2 kJ/mol):

ion formed	atom	proton affinity (kJ/mol)
C[OH+]n1ccc(=O)cc1	O	707.1